**Bond dissociation enthalpies of O=Cc1nc(-c2ccccc2)cs1, computed (gas phase, 298.15 K, machine-learned potential, ±0.6 kcal/mol)**

bond	radicals formed	bond dissociation enthalpy (kcal/mol)
C-C	O=Cc1n[c]cs1 + [c]1ccccc1	121.6
C-H	O=Cc1nc(-c2ccccc2)[c]s1 + [H]	117.6
C-H	O=Cc1nc(-c2cc[c]cc2)cs1 + [H]	113.1
C-H	O=Cc1nc(-c2c[c]ccc2)cs1 + [H]	112.8
C-H	O=Cc1nc(-c2[c]cccc2)cs1 + [H]	112.0
C-C	[CH]=O + [c]1nc(-c2ccccc2)cs1	97.4
C-H	O=[C]c1nc(-c2ccccc2)cs1 + [H]	92.7